Calculated conformers of CC(=O)Nc1ccn[nH]1 (gas phase, atoms numbered as in the SMILES, hydrogens last, ±0.1 kcal/mol):

conformer: shape, relative energy (kcal/mol)
1: C1-C2-N4-C5 -179°; C2-N4-C5-C6 179°; hydrogen bond N9-H···O3 2.07 Å, 0.00
2: C1-C2-N4-C5 178°; C2-N4-C5-C6 2°, 5.20
3: C1-C2-N4-C5 0°; C2-N4-C5-C6 -1°, 6.64
4: C1-C2-N4-C5 1°; C2-N4-C5-C6 179°, 7.32

16
CC(=O)Nc1ccn[nH]1 conformer 1, 0.00 kcal/mol
C 2.0231 -0.4897 2.0208
C 0.6761 -0.2194 1.4056
O -0.3288 -0.0720 2.0797
N 0.6578 -0.1422 0.0427
C -0.4736 0.1219 -0.7268
C -0.5972 0.2367 -2.0950
C -1.9664 0.5096 -2.2819
N -2.6308 0.5594 -1.1344
N -1.6946 0.3185 -0.1944
H 2.2983 0.3672 2.6317
H 2.8038 -0.6712 1.2861
H 1.9349 -1.3520 2.6767
H 1.5172 -0.2726 -0.4585
H 0.1771 0.1394 -2.8343
H -2.4916 0.6721 -3.2069
H -1.9053 0.2943 0.7889

16
CC(=O)Nc1ccn[nH]1 conformer 2, 5.20 kcal/mol
C 1.9444 -1.7014 -1.3122
C 1.3172 -0.8201 -0.2613
O 1.8351 -0.5964 0.8101
N 0.0874 -0.3116 -0.6091
C -0.6922 0.4911 0.2164
C -0.4993 1.0003 1.4803
C -1.6761 1.7408 1.7254
N -2.5279 1.7008 0.7118
N -1.9035 0.9265 -0.2054
H 1.6392 -1.4339 -2.3221
H 3.0231 -1.6267 -1.2238
H 1.6550 -2.7345 -1.1231
H -0.2678 -0.5316 -1.5219
H 0.3576 0.8515 2.1059
H -1.9309 2.3040 2.6064
H -2.3612 0.7413 -1.0775

16
CC(=O)Nc1ccn[nH]1 conformer 3, 6.64 kcal/mol
C 0.2449 0.3361 2.1957
C 1.4252 -0.0769 1.3671
O 2.5353 -0.2405 1.8293
N 1.2282 -0.2789 0.0161
C 0.0852 -0.1573 -0.7623
C -1.2325 0.1772 -0.5225
C -1.8440 0.0962 -1.7928
N -0.9967 -0.2557 -2.7446
N 0.1779 -0.4050 -2.0904
H -0.5406 -0.4161 2.1438
H -0.1637 1.2792 1.8361
H 0.5821 0.4469 3.2197
H 2.0777 -0.5520 -0.4522
H -1.6979 0.4393 0.4060
H -2.8740 0.2846 -2.0412
H 0.9930 -0.6770 -2.6077

16
CC(=O)Nc1ccn[nH]1 conformer 4, 7.32 kcal/mol
C -2.2780 0.0786 -0.2941
C -1.6435 0.3387 1.0453
O -2.2992 0.6094 2.0303
N -0.2728 0.2631 1.1488
C 0.7332 0.0002 0.2268
C 2.0912 -0.0338 0.4636
C 2.6555 -0.3415 -0.7894
N 1.7376 -0.4880 -1.7311
N 0.5640 -0.2741 -1.0863
H -2.0465 -0.9269 -0.6452
H -1.9388 0.8065 -1.0311
H -3.3510 0.1730 -0.1736
H 0.0516 0.4533 2.0834
H 2.5880 0.1381 1.4010
H 3.6950 -0.4622 -1.0399
H -0.2863 -0.3344 -1.6085